Computed isomers (isolated molecules, 298.15 K)

C6H11NO2 (±0.8 kJ/mol):

| isomer | relative enthalpy (kJ/mol) |
| --- | --- |
| CC/C(C[C@@H]1CO1)=N/O | 0 |
| CC/C(C[C@@H]1CO1)=N\O | 0 |

C8H9N (±0.8 kJ/mol):

| isomer | relative enthalpy (kJ/mol) |
| --- | --- |
| C#C/C=C/N(C)CC#C | 0 |
| C#C/C=C\N(C)CC#C | 7 |

C5H9NOS (±0.8 kJ/mol):

| isomer | relative enthalpy (kJ/mol) |
| --- | --- |
| CC(=O)N/C(C)=C\S | 0 |
| CC(=O)N/C(C)=C/S | 10 |

C15H30N2O2 (±1.2 kJ/mol):

| isomer | relative enthalpy (kJ/mol) |
| --- | --- |
| CC[C@@H]1CCO[C@@H](C(C)(C)CC)N[C@@H]2OCNC[C@@H]12 | 0 |
| CC[C@@H]1CCO[C@H](C(C)(C)CC)N[C@@H]2OCNC[C@@H]12 | 14 |
| CC[C@@H]1CCO[C@H](C(C)(C)CC)N[C@@H]2OCNC[C@H]12 | 15 |
| CC[C@@H]1CCO[C@@H](C(C)(C)CC)N[C@H]2OCNC[C@H]12 | 21 |

C9H13NO (±2 kJ/mol):

| isomer | relative enthalpy (kJ/mol) |
| --- | --- |
| CC(C)(C)c1cnccc1O | 0 |
| CC(C)c1ccncc1CO | 24 |
| CC(C)C/C=C/C(=O)CC#N | 75 |
| C=CN1C[C@@H](C2CC2)CC1=O | 89 |
| C=CC[C@@H](N)Cc1ccco1 | 121 |
| N#CCC[C@@H](C=O)C1CCC1 | 125 |
| C=Cn1ccc(COCC)c1 | 140 |
| C=Cc1cc(C(C)(C)C)no1 | 161 |
| N#CC[C@@H](O)/C=C/C1CCC1 | 162 |
| C#C[C@@H]1C[C@@H](CN)CCC1=O | 170 |
| C=C/C=C(/C(=O)CN)C1CC1 | 203 |
| C(=C\[C@@H]1CO1)/C=N/C1CCC1 | 296 |

C6H11BN2O4 (±2 kJ/mol):

| isomer | relative enthalpy (kJ/mol) |
| --- | --- |
| CN(C)[C@@H]1C(=O)NC(=O)[C@@H]1B(O)O | 0 |
| COB(O)[C@@H](O)Oc1cc(C)n[nH]1 | 214 |